## Calculated electron affinities of radicals (isolated molecules, 298.15 K, ±0.6 kcal/mol)

| radical | anion | electron affinity (kcal/mol) |
| --- | --- | --- |
| [O]C(=O)COC(=O)NCc1ccccc1 | O=C([O-])COC(=O)NCc1ccccc1 | 92.0 |
| O=C(O)[CH]OC(=O)NCc1ccccc1 | O=C(O)[CH-]OC(=O)NCc1ccccc1 | 44.3 |
| O=C(O)COC(=O)[N]Cc1ccccc1 | O=C(O)COC(=O)[N-]Cc1ccccc1 | 84.2 |